Geometry and vibrations of N[C@H](CF)CC1CC1, C6H12FN, calculated (gas phase, Å, at the energy minimum)

Frequencies (harmonic, cm-1): 63, 78, 139, 152, 254, 299, 322, 356, 410, 469, 559, 781, 813, 837, 862, 901, 912, 947, 982, 1020, 1048, 1066, 1076, 1081, 1150, 1171, 1189, 1205, 1228, 1242, 1290, 1292, 1298, 1382, 1407, 1428, 1455, 1474, 1480, 1507, 1520, 1661, 2975, 3021, 3059, 3071, 3122, 3141, 3147, 3164, 3228, 3241, 3507, 3589
Zero-point energy: 466.9 kJ/mol
Entropy at 298.15 K (vibrations below 60 cm^-1 counted as 60): 387.4 J/(mol K)
Rotational constants (GHz): 5.108, 0.906, 0.866

20
C6H12FN
H 0.512 -1.652 -0.953
H 0.936 0.804 2.708
H 2.124 -0.107 -0.556
H -0.330 1.919 2.113
H -0.164 -0.995 1.377
H -1.545 0.495 -1.797
C 0.686 0.801 0.576
H -0.627 -0.605 -2.918
N 2.021 0.241 0.388
H -2.547 -1.492 -0.651
H 2.710 0.973 0.503
H -1.625 -2.604 -1.758
C -0.359 -0.307 0.551
H 0.427 1.542 -0.192
H -1.347 0.134 0.711
C 0.653 1.494 1.913
F 1.572 2.540 1.924
C -1.662 -1.654 -1.249
C -0.375 -1.067 -0.749
C -1.060 -0.460 -1.941